## Computed bonds broken and formed (gas phase, 298.15 K, bond dissociation enthalpies in kcal/mol, ±0.6 kcal/mol)

C=C(C#N)COC=C[Si](C)(C)C + O -> C[Si](C)(C)C=COCO + C=CC#N; broken C-C in C=C(C#N)COC=C[Si](C)(C)C 94.3, O-H in O 118.6; formed C-O in C[Si](C)(C)C=COCO 97.7, C-H in C=CC#N 106.3; ΔH 212.9 - 204.0 = 8.9 kcal/mol

N#Cc1ccc(C=Cc2ccccc2)cc1 + [H][H] -> c1ccccc1 + C=Cc1ccc(C#N)cc1; broken C-C in N#Cc1ccc(C=Cc2ccccc2)cc1 117.2, H-H in [H][H] 104.1; formed C-H in c1ccccc1 112.6, C-H in C=Cc1ccc(C#N)cc1 111.0; ΔH 221.3 - 223.6 = -2.3 kcal/mol